# Bond strengths of CC(C)(C)N(c1cccnn1)C(O)c1cnno1, computed (gas phase, 298.15 K, some bonds left out, machine-learned potential, ±3 kJ/mol)

bond,radicals formed,bond dissociation enthalpy (kJ/mol)
C-H,CC(C)(C)N(c1cccnn1)C(O)c1[c]nno1 + [H] (hydrogen atom),513
O-H,CC(C)(C)N(c1cccnn1)C([O])c1cnno1 + [H] (hydrogen atom),470
C-H,CC(C)(C)N(c1c[c]cnn1)C(O)c1cnno1 + [H] (hydrogen atom),467
C-H,CC(C)(C)N(c1[c]ccnn1)C(O)c1cnno1 + [H] (hydrogen atom),462
C-H,CC(C)(C)N(c1cc[c]nn1)C(O)c1cnno1 + [H] (hydrogen atom),459
C-H,[CH2]C(C)(C)N(c1cccnn1)C(O)c1cnno1 + [H] (hydrogen atom),427
C-N,CC(C)(C)[N]C(O)c1cnno1 + [c]1cccnn1,412
C-H,CC(C)(C)N([C](O)c1cnno1)c1cccnn1 + [H] (hydrogen atom),346
C-O,CC(C)(C)N([CH]c1cnno1)c1cccnn1 + [OH] (hydroxyl radical),344
C-C,[CH3] (methyl radical) + C[C](C)N(c1cccnn1)C(O)c1cnno1,337
C-N,C[C](C)C (tert-butyl radical) + OC([N]c1cccnn1)c1cnno1,311
C-N,CC(C)(C)[N]c1cccnn1 + O[CH]c1cnno1,263